Computed electron affinities of radicals (isolated molecules, 298.15 K, ±0.4 kcal/mol)

radical	anion	electron affinity (kcal/mol)
CCOCC[O]	CCOCC[O-]	45.7